Bonds broken and formed (computed, isolated molecules, 298.15 K, bond dissociation enthalpies in kJ/mol, from a machine-learned potential, ±1.8 kJ/mol)

NC(N)=O + ClCl -> NCl + NC(=O)Cl
Broken: N-C in NC(N)=O 406, Cl-Cl in ClCl 242
Formed: N-Cl in NCl 256, C-Cl in NC(=O)Cl 353
ΔH = 648 - 609 = 39 kJ/mol